# Effects of one substituent (calculated, gas phase, 298.15 K, ±2 kJ/mol)

## Bond dissociation enthalpy

substituent: molecule, product, bond dissociation enthalpy (kJ/mol)
- dimethylamino: CN(C)c1ccc2ccc([N+](=O)[O-])nc2c1, CN(C)c1c[c]c2ccc([N+](=O)[O-])nc2c1 + [H], 473
- tert-butyl: CC(C)(C)c1ccc2ccc([N+](=O)[O-])nc2c1, CC(C)(C)c1c[c]c2ccc([N+](=O)[O-])nc2c1 + [H], 473
- isopropyl: CC(C)c1ccc2ccc([N+](=O)[O-])nc2c1, CC(C)c1c[c]c2ccc([N+](=O)[O-])nc2c1 + [H], 473
- aminomethyl: NCc1ccc2ccc([N+](=O)[O-])nc2c1, NCc1c[c]c2ccc([N+](=O)[O-])nc2c1 + [H], 473
- cyclopropyl: O=[N+]([O-])c1ccc2ccc(C3CC3)cc2n1, O=[N+]([O-])c1ccc2[c]cc(C3CC3)cc2n1 + [H], 473
- ethyl: CCc1ccc2ccc([N+](=O)[O-])nc2c1, CCc1c[c]c2ccc([N+](=O)[O-])nc2c1 + [H], 473
- methyl: Cc1ccc2ccc([N+](=O)[O-])nc2c1, Cc1c[c]c2ccc([N+](=O)[O-])nc2c1 + [H], 474
- hydroxymethyl: O=[N+]([O-])c1ccc2ccc(CO)cc2n1, O=[N+]([O-])c1ccc2[c]cc(CO)cc2n1 + [H], 474
- vinyl: C=Cc1ccc2ccc([N+](=O)[O-])nc2c1, C=Cc1c[c]c2ccc([N+](=O)[O-])nc2c1 + [H], 474
- amino: Nc1ccc2ccc([N+](=O)[O-])nc2c1, Nc1c[c]c2ccc([N+](=O)[O-])nc2c1 + [H], 474
- acetyl: CC(=O)c1ccc2ccc([N+](=O)[O-])nc2c1, CC(=O)c1c[c]c2ccc([N+](=O)[O-])nc2c1 + [H], 474
- methylthio: CSc1ccc2ccc([N+](=O)[O-])nc2c1, CSc1c[c]c2ccc([N+](=O)[O-])nc2c1 + [H], 474
- acetamido: CC(=O)Nc1ccc2ccc([N+](=O)[O-])nc2c1, CC(=O)Nc1c[c]c2ccc([N+](=O)[O-])nc2c1 + [H], 474
- H: O=[N+]([O-])c1ccc2ccccc2n1, O=[N+]([O-])c1ccc2[c]cccc2n1 + [H], 474
- formyl: O=Cc1ccc2ccc([N+](=O)[O-])nc2c1, O=Cc1c[c]c2ccc([N+](=O)[O-])nc2c1 + [H], 475
- mercapto: O=[N+]([O-])c1ccc2ccc(S)cc2n1, O=[N+]([O-])c1ccc2[c]cc(S)cc2n1 + [H], 475
- methoxy: COc1ccc2ccc([N+](=O)[O-])nc2c1, COc1c[c]c2ccc([N+](=O)[O-])nc2c1 + [H], 475
- carbamoyl: NC(=O)c1ccc2ccc([N+](=O)[O-])nc2c1, NC(=O)c1c[c]c2ccc([N+](=O)[O-])nc2c1 + [H], 475
- bromo: O=[N+]([O-])c1ccc2ccc(Br)cc2n1, O=[N+]([O-])c1ccc2[c]cc(Br)cc2n1 + [H], 475
- ethynyl: C#Cc1ccc2ccc([N+](=O)[O-])nc2c1, C#Cc1c[c]c2ccc([N+](=O)[O-])nc2c1 + [H], 475
- hydroxy: O=[N+]([O-])c1ccc2ccc(O)cc2n1, O=[N+]([O-])c1ccc2[c]cc(O)cc2n1 + [H], 475
- methoxycarbonyl: COC(=O)c1ccc2ccc([N+](=O)[O-])nc2c1, COC(=O)c1c[c]c2ccc([N+](=O)[O-])nc2c1 + [H], 475
- chloro: O=[N+]([O-])c1ccc2ccc(Cl)cc2n1, O=[N+]([O-])c1ccc2[c]cc(Cl)cc2n1 + [H], 475
- acetoxy: CC(=O)Oc1ccc2ccc([N+](=O)[O-])nc2c1, CC(=O)Oc1c[c]c2ccc([N+](=O)[O-])nc2c1 + [H], 476
- methylsulfonyl: CS(=O)(=O)c1ccc2ccc([N+](=O)[O-])nc2c1, CS(=O)(=O)c1c[c]c2ccc([N+](=O)[O-])nc2c1 + [H], 476
- carboxy: O=C(O)c1ccc2ccc([N+](=O)[O-])nc2c1, O=C(O)c1c[c]c2ccc([N+](=O)[O-])nc2c1 + [H], 476
- fluoro: O=[N+]([O-])c1ccc2ccc(F)cc2n1, O=[N+]([O-])c1ccc2[c]cc(F)cc2n1 + [H], 476
- trifluoromethyl: O=[N+]([O-])c1ccc2ccc(C(F)(F)F)cc2n1, O=[N+]([O-])c1ccc2[c]cc(C(F)(F)F)cc2n1 + [H], 477
- cyano: N#Cc1ccc2ccc([N+](=O)[O-])nc2c1, N#Cc1c[c]c2ccc([N+](=O)[O-])nc2c1 + [H], 477
- nitro: O=[N+]([O-])c1ccc2ccc([N+](=O)[O-])nc2c1, O=[N+]([O-])c1c[c]c2ccc([N+](=O)[O-])nc2c1 + [H], 477

- methylthio: CSC(C#N)NC(=O)c1ccccc1, CSC([NH])C#N + O=[C]c1ccccc1, 398
- H: N#CCNC(=O)c1ccccc1, N#CC[NH] + O=[C]c1ccccc1, 401
- methylsulfonyl: CS(=O)(=O)C(C#N)NC(=O)c1ccccc1, CS(=O)(=O)C([NH])C#N + O=[C]c1ccccc1, 401
- mercapto: N#CC(S)NC(=O)c1ccccc1, N#CC([NH])S + O=[C]c1ccccc1, 402
- carbamoyl: N#CC(NC(=O)c1ccccc1)C(N)=O, N#CC([NH])C(N)=O + O=[C]c1ccccc1, 404
- hydroxymethyl: N#CC(CO)NC(=O)c1ccccc1, N#CC([NH])CO + O=[C]c1ccccc1, 404
- isopropyl: CC(C)C(C#N)NC(=O)c1ccccc1, CC(C)C([NH])C#N + O=[C]c1ccccc1, 404
- bromo: N#CC(Br)NC(=O)c1ccccc1, N#CC([NH])Br + O=[C]c1ccccc1, 405
- tert-butyl: CC(C)(C)C(C#N)NC(=O)c1ccccc1, CC(C)(C)C([NH])C#N + O=[C]c1ccccc1, 405
- ethyl: CCC(C#N)NC(=O)c1ccccc1, CCC([NH])C#N + O=[C]c1ccccc1, 405
- methoxy: COC(C#N)NC(=O)c1ccccc1, COC([NH])C#N + O=[C]c1ccccc1, 405
- cyclopropyl: N#CC(NC(=O)c1ccccc1)C1CC1, N#CC([NH])C1CC1 + O=[C]c1ccccc1, 406
- methyl: CC(C#N)NC(=O)c1ccccc1, CC([NH])C#N + O=[C]c1ccccc1, 406
- ethynyl: C#CC(C#N)NC(=O)c1ccccc1, C#CC([NH])C#N + O=[C]c1ccccc1, 406
- dimethylamino: CN(C)C(C#N)NC(=O)c1ccccc1, CN(C)C([NH])C#N + O=[C]c1ccccc1, 406
- vinyl: C=CC(C#N)NC(=O)c1ccccc1, C=CC([NH])C#N + O=[C]c1ccccc1, 406
- phenyl: N#CC(NC(=O)c1ccccc1)c1ccccc1, N#CC([NH])c1ccccc1 + O=[C]c1ccccc1, 407
- acetyl: CC(=O)C(C#N)NC(=O)c1ccccc1, CC(=O)C([NH])C#N + O=[C]c1ccccc1, 407
- formyl: N#CC(C=O)NC(=O)c1ccccc1, N#CC([NH])C=O + O=[C]c1ccccc1, 407
- methoxycarbonyl: COC(=O)C(C#N)NC(=O)c1ccccc1, COC(=O)C([NH])C#N + O=[C]c1ccccc1, 408
- carboxy: N#CC(NC(=O)c1ccccc1)C(=O)O, N#CC([NH])C(=O)O + O=[C]c1ccccc1, 408
- cyano: N#CC(C#N)NC(=O)c1ccccc1, N#CC([NH])C#N + O=[C]c1ccccc1, 409
- chloro: N#CC(Cl)NC(=O)c1ccccc1, N#CC([NH])Cl + O=[C]c1ccccc1, 409
- trifluoromethyl: N#CC(NC(=O)c1ccccc1)C(F)(F)F, N#CC([NH])C(F)(F)F + O=[C]c1ccccc1, 409
- fluoro: N#CC(F)NC(=O)c1ccccc1, N#CC([NH])F + O=[C]c1ccccc1, 410
- amino: N#CC(N)NC(=O)c1ccccc1, N#CC([NH])N + O=[C]c1ccccc1, 410
- acetamido: CC(=O)NC(C#N)NC(=O)c1ccccc1, CC(=O)NC([NH])C#N + O=[C]c1ccccc1, 410
- aminomethyl: N#CC(CN)NC(=O)c1ccccc1, N#CC([NH])CN + O=[C]c1ccccc1, 411
- hydroxy: N#CC(O)NC(=O)c1ccccc1, N#CC([NH])O + O=[C]c1ccccc1, 411
- acetoxy: CC(=O)OC(C#N)NC(=O)c1ccccc1, CC(=O)OC([NH])C#N + O=[C]c1ccccc1, 412
- nitro: N#CC(NC(=O)c1ccccc1)[N+](=O)[O-], N#CC([NH])[N+](=O)[O-] + O=[C]c1ccccc1, 412

## Deprotonation enthalpy

substituent: molecule, product, deprotonation enthalpy (kJ/mol)
- formyl: NC(C=O)C(=O)OCS, N[C-](C=O)C(=O)OCS, 1393
- cyano: N#CC(N)C(=O)OCS, N#C[C-](N)C(=O)OCS, 1400
- nitro: NC(C(=O)OCS)[N+](=O)[O-], N[C-](C(=O)OCS)[N+](=O)[O-], 1406
- acetyl: CC(=O)C(N)C(=O)OCS, CC(=O)[C-](N)C(=O)OCS, 1407
- carboxy: NC(C(=O)O)C(=O)OCS, N[C-](C(=O)O)C(=O)OCS, 1418
- methylsulfonyl: CS(=O)(=O)C(N)C(=O)OCS, CS(=O)(=O)[C-](N)C(=O)OCS, 1431
- methoxycarbonyl: COC(=O)C(N)C(=O)OCS, COC(=O)[C-](N)C(=O)OCS, 1436
- carbamoyl: NC(=O)C(N)C(=O)OCS, NC(=O)[C-](N)C(=O)OCS, 1439
- ethynyl: C#CC(N)C(=O)OCS, C#C[C-](N)C(=O)OCS, 1450
- trifluoromethyl: NC(C(=O)OCS)C(F)(F)F, N[C-](C(=O)OCS)C(F)(F)F, 1456
- phenyl: NC(C(=O)OCS)c1ccccc1, N[C-](C(=O)OCS)c1ccccc1, 1460
- vinyl: C=CC(N)C(=O)OCS, C=C[C-](N)C(=O)OCS, 1470
- acetamido: CC(=O)NC(N)C(=O)OCS, CC(=O)N[C-](N)C(=O)OCS, 1478
- methylthio: CSC(N)C(=O)OCS, CS[C-](N)C(=O)OCS, 1484
- mercapto: NC(S)C(=O)OCS, N[C-](S)C(=O)OCS, 1496
- benzyl: NC(Cc1ccccc1)C(=O)OCS, N[C-](Cc1ccccc1)C(=O)OCS, 1504
- hydroxymethyl: NC(CO)C(=O)OCS, N[C-](CO)C(=O)OCS, 1505
- bromo: NC(Br)C(=O)OCS, N[C-](Br)C(=O)OCS, 1506
- chloro: NC(Cl)C(=O)OCS, N[C-](Cl)C(=O)OCS, 1508
- aminomethyl: NCC(N)C(=O)OCS, NC[C-](N)C(=O)OCS, 1511
- acetoxy: CC(=O)OC(N)C(=O)OCS, CC(=O)O[C-](N)C(=O)OCS, 1514
- cyclopropyl: NC(C(=O)OCS)C1CC1, N[C-](C(=O)OCS)C1CC1, 1515
- H: NCC(=O)OCS, N[CH-]C(=O)OCS, 1522
- dimethylamino: CN(C)C(N)C(=O)OCS, CN(C)[C-](N)C(=O)OCS, 1523
- methyl: CC(N)C(=O)OCS, C[C-](N)C(=O)OCS, 1525
- amino: NC(N)C(=O)OCS, N[C-](N)C(=O)OCS, 1528
- hydroxy: NC(O)C(=O)OCS, N[C-](O)C(=O)OCS, 1530
- methoxy: COC(N)C(=O)OCS, CO[C-](N)C(=O)OCS, 1531
- fluoro: NC(F)C(=O)OCS, N[C-](F)C(=O)OCS, 1538
- ethyl: CCC(N)C(=O)OCS, CC[C-](N)C(=O)OCS, 1539
- tert-butyl: CC(C)(C)C(N)C(=O)OCS, CC(C)(C)[C-](N)C(=O)OCS, 1542